Calculated bond dissociation enthalpy by substituent (gas phase, 298.15 K, from a machine-learned potential, ±2 kJ/mol)

| substituent | molecule | product | bond dissociation enthalpy (kJ/mol) |
| --- | --- | --- | --- |
| cyano | COc1ccc(CC(O)C#N)cc1 | [CH2]c1ccc(OC)cc1 + N#C[CH]O | 283.2 |
| trimethylsilyl | COc1ccc(CC(O)[Si](C)(C)C)cc1 | [CH2]c1ccc(OC)cc1 + C[Si](C)(C)[CH]O | 292.7 |
| fluoromethyl | COc1ccc(CC(O)CF)cc1 | [CH2]c1ccc(OC)cc1 + O[CH]CF | 312.9 |
| hydroxymethyl | COc1ccc(CC(O)CO)cc1 | [CH2]c1ccc(OC)cc1 + O[CH]CO | 314.1 |
| H | COc1ccc(CCO)cc1 | [CH2]c1ccc(OC)cc1 + [CH2]O | 315.2 |
| amino | COc1ccc(CC(N)O)cc1 | [CH2]c1ccc(OC)cc1 + N[CH]O | 317.2 |
| hydroxy | COc1ccc(CC(O)O)cc1 | [CH2]c1ccc(OC)cc1 + O[CH]O | 334.4 |

| substituent | molecule | product | bond dissociation enthalpy (kJ/mol) |
| --- | --- | --- | --- |
| tert-butyl | COc1cccc(CC(C)(C)C)c1 | COc1[c]c(CC(C)(C)C)ccc1 + [H] | 469.1 |
| dimethylphosphino | COc1cccc(CP(C)C)c1 | COc1[c]c(CP(C)C)ccc1 + [H] | 469.6 |
| ethyl | CCCc1cccc(OC)c1 | CCCc1[c]c(OC)ccc1 + [H] | 470.1 |
| allyl | C=CCCc1cccc(OC)c1 | C=CCCc1[c]c(OC)ccc1 + [H] | 470.2 |
| 2-hydroxyethyl | COc1cccc(CCCO)c1 | COc1[c]c(CCCO)ccc1 + [H] | 470.4 |
| H | COc1cccc(C)c1 | COc1[c]c(C)ccc1 + [H] | 470.7 |
| propargyl | C#CCCc1cccc(OC)c1 | C#CCCc1[c]c(OC)ccc1 + [H] | 470.8 |
| 4-cyanophenyl | COc1cccc(Cc2ccc(C#N)cc2)c1 | COc1[c]c(Cc2ccc(C#N)cc2)ccc1 + [H] | 472.1 |
| fluoro | COc1cccc(CF)c1 | COc1[c]c(CF)ccc1 + [H] | 472.7 |
| 2-oxopropyl | COc1cccc(CCC(C)=O)c1 | COc1[c]c(CCC(C)=O)ccc1 + [H] | 473.2 |
| carboxymethyl | COc1cccc(CCC(=O)O)c1 | COc1[c]c(CCC(=O)O)ccc1 + [H] | 473.2 |

| substituent | molecule | product | bond dissociation enthalpy (kJ/mol) |
| --- | --- | --- | --- |
| ethyl | CCc1cccc(C(C)=O)c1 | CCc1[c]ccc(C(C)=O)c1 + [H] | 471.3 |
| methyl | CC(=O)c1cccc(C)c1 | CC(=O)c1cc[c]c(C)c1 + [H] | 471.4 |
| H | CC(=O)c1ccccc1 (acetophenone) | CC(=O)c1cc[c]cc1 + [H] | 472.0 |
| methylthio | CSc1cccc(C(C)=O)c1 | CSc1[c]ccc(C(C)=O)c1 + [H] | 472.3 |
| chloromethyl | CC(=O)c1cccc(CCl)c1 | CC(=O)c1cc[c]c(CCl)c1 + [H] | 473.9 |
| methoxycarbonyl | COC(=O)c1cccc(C(C)=O)c1 | COC(=O)c1[c]ccc(C(C)=O)c1 + [H] | 476.5 |
| hydroxy | CC(=O)c1cccc(O)c1 | CC(=O)c1cc[c]c(O)c1 + [H] | 477.4 |
| trifluoromethyl | CC(=O)c1cccc(C(F)(F)F)c1 | CC(=O)c1cc[c]c(C(F)(F)F)c1 + [H] | 478.5 |
| fluoro | CC(=O)c1cccc(F)c1 | CC(=O)c1cc[c]c(F)c1 + [H] | 482.8 |